## Calculated geometry (gas phase, Å, at the energy minimum)

### CC(C)C1=CCC[C@H]1S(C)(=O)=O, C9H16O2S

28
CC(C)C1=CCC[C@H]1S(C)(=O)=O
C 1.66 -0.61 -2.07
C 1.32 0.44 -1.02
C 2.58 1.10 -0.49
C 0.49 -0.15 0.08
C 0.76 -0.18 1.39
C -0.29 -0.87 2.21
C -1.17 -1.55 1.16
C -0.83 -0.85 -0.17
S -2.13 0.27 -0.72
C -2.23 1.49 0.55
O -1.68 0.92 -1.92
O -3.36 -0.46 -0.73
H 2.21 -1.44 -1.62
H 2.28 -0.18 -2.85
H 0.76 -1.02 -2.54
H 0.70 1.20 -1.51
H 3.23 0.37 -0.01
H 3.14 1.55 -1.31
H 2.36 1.88 0.23
H 1.64 0.27 1.83
H 0.14 -1.59 2.91
H -0.84 -0.15 2.82
H -0.90 -2.60 1.07
H -2.24 -1.51 1.38
H -0.80 -1.55 -1.01
H -2.52 1.02 1.49
H -1.28 2.00 0.64
H -3.01 2.18 0.23

Rotational constants (GHz): 1.149, 0.704, 0.557

### CC(C)C1=CCC[C@H]1[N+](=O)[O-], C8H13NO2

24
CC(C)C1=CCC[C@H]1[N+](=O)[O-]
C 2.46 0.50 -0.57
C 1.37 -0.49 -0.19
C 1.76 -1.25 1.08
C 0.04 0.17 -0.03
C -0.27 1.47 -0.08
C -1.74 1.74 0.08
C -2.30 0.39 0.53
C -1.23 -0.64 0.17
N -1.53 -1.33 -1.14
O -1.07 -2.46 -1.28
O -2.15 -0.72 -1.99
H 3.41 -0.01 -0.72
H 2.61 1.24 0.22
H 2.21 1.03 -1.50
H 1.28 -1.22 -1.00
H 2.71 -1.77 0.93
H 1.02 -2.00 1.34
H 1.87 -0.56 1.91
H 0.45 2.26 -0.26
H -2.17 2.06 -0.87
H -1.94 2.53 0.80
H -2.40 0.37 1.62
H -3.26 0.14 0.09
H -1.13 -1.46 0.87

Rotational constants (GHz): 1.444, 0.972, 0.734

### CC(C)C1=CCC[C@H]1[Si](C)(C)C, C11H22Si

34
CC(C)C1=CCC[C@H]1[Si](C)(C)C
C 3.03 0.29 -0.36
C 1.82 1.02 0.23
C 2.27 2.03 1.28
C 0.82 0.03 0.77
C 0.49 -0.16 2.05
C -0.49 -1.29 2.23
C -0.42 -2.01 0.86
C 0.07 -0.93 -0.13
Si -1.38 -0.15 -1.07
C -2.72 0.36 0.13
C -2.05 -1.45 -2.24
C -0.87 1.35 -2.07
H 3.73 1.01 -0.78
H 2.74 -0.40 -1.15
H 3.54 -0.27 0.42
H 1.34 1.57 -0.58
H 2.96 2.75 0.84
H 2.79 1.52 2.10
H 1.43 2.57 1.71
H 0.86 0.43 2.88
H -1.49 -0.91 2.43
H -0.23 -1.96 3.05
H -1.37 -2.46 0.59
H 0.32 -2.81 0.92
H 0.73 -1.37 -0.89
H -3.52 0.87 -0.41
H -3.15 -0.50 0.64
H -2.33 1.05 0.88
H -1.29 -1.75 -2.97
H -2.91 -1.07 -2.79
H -2.37 -2.35 -1.71
H -1.69 1.64 -2.73
H -0.64 2.20 -1.43
H 0.00 1.15 -2.69

Rotational constants (GHz): 1.045, 0.613, 0.506

### CC(C)C1=CCC[C@H]1c1ccc(Cl)cc1, C14H17Cl

32
CC(C)C1=CCC[C@H]1c1ccc(Cl)cc1
C -1.17 -2.25 -0.48
C -0.83 -1.00 -1.29
C -1.06 -1.24 -2.78
C 0.57 -0.55 -0.99
C 1.61 -0.47 -1.83
C 2.89 -0.08 -1.14
C 2.38 0.46 0.21
C 1.01 -0.22 0.43
C 0.03 0.63 1.20
C -0.43 0.24 2.45
C -1.33 1.02 3.17
C -1.78 2.21 2.61
Cl -2.90 3.20 3.49
C -1.33 2.63 1.36
C -0.43 1.84 0.67
H -1.09 -2.07 0.59
H -0.50 -3.07 -0.74
H -2.19 -2.56 -0.69
H -1.50 -0.20 -0.96
H -2.11 -1.50 -2.95
H -0.45 -2.06 -3.14
H -0.83 -0.36 -3.37
H 1.57 -0.71 -2.89
H 3.46 0.66 -1.69
H 3.53 -0.95 -1.01
H 3.07 0.28 1.03
H 2.23 1.54 0.13
H 1.14 -1.15 0.98
H -0.08 -0.69 2.88
H -1.69 0.71 4.14
H -1.69 3.56 0.95
H -0.09 2.15 -0.31

Rotational constants (GHz): 0.991, 0.280, 0.252

### CC(C)[C@H]1CCC=C1CCl, C9H15Cl

25
CC(C)[C@H]1CCC=C1CCl
C 0.64 0.58 1.84
C 0.17 1.23 0.54
C 1.17 2.29 0.08
C -0.09 0.21 -0.58
C 1.13 -0.61 -1.03
C 0.59 -2.00 -1.40
C -0.72 -2.06 -0.68
C -1.10 -0.86 -0.23
C -2.38 -0.57 0.45
Cl -3.40 0.53 -0.55
H 1.63 0.14 1.74
H -0.04 -0.20 2.17
H 0.70 1.33 2.63
H -0.78 1.73 0.74
H 2.14 1.85 -0.12
H 0.83 2.78 -0.83
H 1.30 3.05 0.85
H -0.49 0.78 -1.43
H 1.83 -0.71 -0.20
H 1.67 -0.14 -1.85
H 0.43 -2.10 -2.48
H 1.28 -2.81 -1.11
H -1.31 -2.96 -0.58
H -2.96 -1.47 0.62
H -2.24 -0.04 1.39

Rotational constants (GHz): 1.299, 0.888, 0.650

### CC(C)[C@H]1CCC=C1[S@](C)=O, C9H16OS

27
CC(C)[C@H]1CCC=C1[S@](C)=O
C -0.89 1.58 -1.25
C 0.46 1.04 -0.80
C 1.41 2.18 -0.46
C 0.34 0.07 0.39
C -0.42 0.63 1.62
C -1.83 -0.00 1.59
C -1.65 -1.19 0.69
C -0.47 -1.17 0.07
S -0.04 -2.44 -1.09
C 1.46 -2.98 -0.27
O 0.40 -1.80 -2.36
H -0.77 2.21 -2.13
H -1.36 2.19 -0.47
H -1.57 0.77 -1.52
H 0.88 0.47 -1.63
H 1.02 2.79 0.36
H 1.54 2.84 -1.32
H 2.39 1.81 -0.17
H 1.36 -0.20 0.68
H -0.46 1.71 1.62
H 0.09 0.32 2.53
H -2.58 0.67 1.16
H -2.18 -0.28 2.58
H -2.40 -1.96 0.54
H 2.17 -2.15 -0.24
H 1.22 -3.33 0.73
H 1.87 -3.79 -0.87

Rotational constants (GHz): 1.270, 0.782, 0.630